**Calculated geometry and vibrations (gas phase, Å, at the energy minimum)**

**O=C(O)[C@@H]1CCC[C@@H]1c1ccccc1, C12H14O2**

28
C12H14O2
O 1.595 -1.832 0.936
C 1.750 -0.673 0.642
O 2.612 -0.283 -0.316
C 1.006 0.489 1.242
C 0.728 0.272 2.748
C -0.801 0.228 2.902
C -1.293 -0.215 1.530
C -0.412 0.603 0.588
C -0.481 0.278 -0.880
C -0.612 -1.031 -1.348
C -0.636 -1.297 -2.713
C -0.531 -0.260 -3.634
C -0.405 1.048 -3.179
C -0.381 1.309 -1.815
H 2.988 -1.091 -0.688
H 1.578 1.391 1.040
H 1.160 -0.678 3.056
H 1.182 1.057 3.349
H -1.115 -0.434 3.707
H -1.188 1.224 3.123
H -1.101 -1.281 1.396
H -2.353 -0.032 1.362
H -0.702 1.651 0.703
H -0.685 -1.851 -0.648
H -0.740 -2.317 -3.057
H -0.553 -0.469 -4.694
H -0.327 1.863 -3.885
H -0.285 2.330 -1.466

Vibrational wavenumbers, cm⁻¹: 36, 42, 67, 84, 144, 180, 253, 267, 297, 327, 411, 415, 498, 533, 606, 618, 628, 638, 666, 710, 756, 786, 798, 832, 858, 886, 917, 928, 933, 966, 988, 1000, 1006, 1019, 1030, 1053, 1074, 1091, 1122, 1154, 1173, 1187, 1204, 1208, 1224, 1252, 1292, 1298, 1309, 1316, 1337, 1347, 1352, 1355, 1400, 1436, 1488, 1491, 1494, 1515, 1535, 1631, 1654, 1802, 3029, 3044, 3058, 3072, 3101, 3107, 3114, 3128, 3167, 3181, 3191, 3201, 3208, 3762
Zero-point energy: 6.464 eV
Entropy at 298.15 K (vibrations below 60 cm^-1 counted as 60): 457.8 J/(mol K)
Rotational constants (GHz): 1.213, 0.530, 0.463

**O=C(O)[C@@H]1CCC[C@H]1c1ccccc1, C12H14O2**

28
C12H14O2
O -1.475 -2.428 0.936
C -0.779 -2.335 -0.043
O -0.935 -3.141 -1.115
C 0.372 -1.386 -0.228
C 1.717 -2.061 0.177
C 2.248 -1.222 1.345
C 1.689 0.168 1.069
C 0.244 -0.131 0.659
C -0.505 0.998 0.005
C 0.001 1.640 -1.129
C -0.702 2.673 -1.736
C -1.928 3.083 -1.219
C -2.443 2.450 -0.095
C -1.735 1.415 0.510
H -1.660 -3.740 -0.897
H 0.401 -1.110 -1.281
H 2.406 -2.016 -0.665
H 1.593 -3.111 0.436
H 1.841 -1.596 2.287
H 3.334 -1.250 1.417
H 1.743 0.842 1.922
H 2.229 0.633 0.241
H -0.302 -0.430 1.556
H 0.952 1.330 -1.544
H -0.295 3.158 -2.612
H -2.475 3.886 -1.691
H -3.395 2.759 0.312
H -2.141 0.920 1.382

Vibrational wavenumbers, cm⁻¹: 12, 31, 32, 89, 134, 173, 260, 266, 278, 331, 411, 418, 508, 543, 580, 618, 627, 637, 652, 712, 761, 769, 794, 855, 858, 882, 926, 934, 947, 961, 986, 988, 1004, 1019, 1050, 1051, 1088, 1102, 1115, 1151, 1171, 1181, 1196, 1200, 1240, 1256, 1274, 1294, 1307, 1323, 1337, 1347, 1351, 1353, 1400, 1433, 1490, 1496, 1498, 1516, 1534, 1632, 1654, 1808, 3037, 3050, 3060, 3064, 3088, 3103, 3108, 3119, 3166, 3175, 3186, 3194, 3207, 3768
Zero-point energy: 6.458 eV
Entropy at 298.15 K (vibrations below 60 cm^-1 counted as 60): 460.8 J/(mol K)
Rotational constants (GHz): 1.092, 0.479, 0.403

**O=C(OO)[C@@H]1CCC[C@@H]1c1ccccc1, C12H14O3**

29
C12H14O3
O -1.198 -2.121 0.007
C -0.207 -1.744 0.590
O 0.986 -2.343 0.426
O 0.885 -3.419 -0.522
C -0.100 -0.582 1.531
C -1.332 -0.509 2.467
C -1.982 0.857 2.200
C -1.590 1.167 0.760
C -0.118 0.762 0.730
C 0.572 0.723 -0.609
C 1.925 1.057 -0.689
C 2.607 1.001 -1.898
C 1.941 0.610 -3.054
C 0.593 0.276 -2.988
C -0.087 0.331 -1.775
H -0.066 -3.352 -0.751
H 0.839 -0.680 2.073
H -2.027 -1.305 2.206
H -1.047 -0.642 3.508
H -3.058 0.838 2.361
H -1.560 1.614 2.863
H -1.734 2.209 0.479
H -2.170 0.543 0.078
H 0.425 1.477 1.355
H 2.447 1.366 0.208
H 3.654 1.265 -1.937
H 2.466 0.568 -3.997
H 0.067 -0.027 -3.882
H -1.132 0.061 -1.742

Vibrational wavenumbers, cm⁻¹: 30, 39, 41, 86, 130, 160, 229, 240, 254, 284, 341, 373, 410, 418, 477, 501, 544, 623, 628, 647, 692, 710, 758, 790, 822, 857, 867, 889, 910, 928, 931, 932, 971, 987, 1006, 1011, 1020, 1030, 1053, 1071, 1091, 1122, 1165, 1174, 1200, 1205, 1209, 1223, 1249, 1296, 1303, 1310, 1336, 1346, 1351, 1355, 1399, 1416, 1488, 1492, 1496, 1500, 1515, 1535, 1632, 1654, 1780, 3031, 3046, 3057, 3075, 3098, 3108, 3115, 3130, 3166, 3182, 3192, 3201, 3209, 3515
Zero-point energy: 6.550 eV
Entropy at 298.15 K (vibrations below 60 cm^-1 counted as 60): 477.5 J/(mol K)
Rotational constants (GHz): 0.847, 0.530, 0.401

**O=C[C@@H]1CCC[C@H]1Br, C6H9BrO**

17
C6H9BrO
O 0.056 2.018 1.738
C 0.911 1.458 1.097
C 0.837 0.032 0.606
C 0.883 0.014 -0.946
C -0.537 -0.383 -1.404
C -1.414 -0.238 -0.160
C -0.490 -0.610 0.985
Br -0.269 -2.556 1.073
H 1.834 1.992 0.806
H 1.693 -0.492 1.035
H 1.163 0.997 -1.328
H 1.629 -0.691 -1.304
H -0.542 -1.420 -1.735
H -0.889 0.231 -2.230
H -1.699 0.806 -0.010
H -2.320 -0.839 -0.188
H -0.847 -0.318 1.965

Vibrational wavenumbers, cm⁻¹: 39, 98, 148, 185, 208, 309, 359, 532, 628, 703, 732, 810, 840, 889, 921, 940, 987, 996, 1065, 1090, 1098, 1167, 1211, 1222, 1230, 1271, 1308, 1322, 1336, 1355, 1366, 1418, 1489, 1497, 1518, 1774, 2921, 3046, 3051, 3072, 3075, 3113, 3124, 3131, 3159
Zero-point energy: 3.828 eV
Entropy at 298.15 K (vibrations below 60 cm^-1 counted as 60): 383.4 J/(mol K)
Rotational constants (GHz): 2.321, 0.919, 0.801